Computed isomers (gas phase, 298.15 K):

C7H10N6O5S2 (±4 kJ/mol):

| isomer | relative enthalpy (kJ/mol) |
| --- | --- |
| CC(C)n1nnc(S(=O)(=O)c2ncc(S(N)(=O)=O)o2)n1 | 0 |
| O=C(CNS(=O)(=O)c1n[nH]nc1[N+](=O)[O-])[C@H]1CNCS1 | 134 |

C13H18F3N3O2 (±1.3 kJ/mol):

| isomer | relative enthalpy (kJ/mol) |
| --- | --- |
| OCC[C@H]1CCC[C@@H](COc2nncnc2C(F)(F)F)C1 | 0 |
| OCC[C@H]1CCC[C@H](COc2nncnc2C(F)(F)F)C1 | 8 |

C13H13ClO4 (±3 kJ/mol):

| isomer | relative enthalpy (kJ/mol) |
| --- | --- |
| C=C[C@H](OC(=O)CC(=O)OC)c1ccc(Cl)cc1 | 0 |
| C=C[C@H](OC(=O)Cc1ccc(Cl)cc1)C(=O)OC | 1 |